Molecules heated until they break, 1.5 ps at each temperature, computed

| SMILES | first breaks at (K) | bonds broken | pieces |
| --- | --- | --- | --- |
| O=C(C=Cc1cc(PS)c2ccc3cccc4ccc1c2c43)N[SiH2]O | 4000 | C~C, N–Si, Si–H and S–H | C19H13NOPS, SiH2O and H |
| [N-]=[N+]=NC#CNC(=O)[SiH]1O[SiH](C(=O)NC#CN=[N+]=[N-])O[Si](C(=O)NC#CN=[N+]=[N-])(C(=O)NC#CN=[N+]=[N-])O1 | 1800 | N=N | C12H6N14O7Si3 and N2 (nitrogen) |
| C=CC1CCCC(ON)C1 | 3200 | 2 C–C and C–O | C4H7, C4H6 and H2NO |
| ClC12CC(B[Si](BC34CC(Cl)(C3)C4)(BC34CC(Cl)(C3)C4)BC34CC(Cl)(C3)C4)(C1)C2 | 1800 | B–H and B–Si | C20H27B4Cl4Si and H |
| ONC(F)(F)N(NC(F)(F)NNS)c1ccc(CSC2CCCCC2)cc1 | 2500 | N–S | C15H22F4N5OS and HS |
| O=C(O)C12CC(C3COC(Br)COCCO3)(C1)C2 | 4000 | Br–C, 2 C–C, 3 C–H and 3 C–O | C8H10O2, C2H4O2, C2H2O, Br and H |
| O=S(=O)(N=NC12CC3CC(CC(C3)C1)C2)N=NC12CC3CC(CC(C3)C1)C2 | 1800 | 2 C–N and 2 N–S | 2 C10H15, SO2 and 2 N2 (nitrogen) |
| COC(=O)CCN(F)N=NC#N | 2500 | C–C, C–N and N–N | C3H5O2, CH2FN, N2 (nitrogen) and CN |

* * *

SMILES,first breaks at (K),bonds broken,pieces
S/N=N/NSSB1NBN(SSN/N=N/S)BN1SSN/N=N/S,1800,2 N–N and 2 N–S,"B3H7N8S7, 2 HS and 2 N2"
ONC1COCCOC(NO)CO1,4000,"C–C, 2 C–H, C–N, 3 C–O and 2 N–O","C2H4O, C2H4N, CH2O, H2O, HN and 2 other small pieces"
CC(C)(Br)C(C#CNO)(C(=O)NNNP)c1ccc(SNS)cc1,3200,"Br–C, C–C, N–N and N–O","C11H14N3OS2, C2HBrN, PH3N and HO"
O=C(NS)c1ccc(-c2ccc(-c3ccc(C(=O)NS)cc3)c(-c3ccc(C(=O)NS)cc3)c2-c2ccc(C(=O)NS)cc2)cc1,4000,C–C and C–N,"C33H24N3O3S3, H2NS and CO"